## Isomers, calculated (isolated molecules, 298.15 K, machine-learned potential, ±1.3 kJ/mol)

### C4H3N3S

isomer: ΔH relative to the lowest isomer listed (kJ/mol)
- N#Cc1cc(S)[nH]n1: 65.3
- N#Cc1cc(S)n[nH]1: 69.1
- N#Cc1c[nH]c(S)n1: 13.6
- N#Cc1nc(N)cs1: 15.9
- Cc1nnc(C#N)s1: 82.8
- Cc1nsnc1C#N: 18.0
- N#Cc1[nH]ncc1S: 73.5
- N#CCc1ncns1: 15.8
- N#Cc1csc(N)n1: 0.0
- N#Cc1nc(S)c[nH]1: 26.3

### C6H8O3S

- O=C(O)C/C=C/C(=O)CS: 0.0
- O=C(O)C/C=C\C(=O)CS: 1.3

### C13H27BN4O2

- NN[C@@H]1CCC[C@@H]2CN[C@@H](B(O)O)[C@@H]3CCNC[C@@H]3[C@@H]21: 25.0
- NN[C@@H]1CCC[C@@H]2CN[C@H](B(O)O)[C@@H]3CCNC[C@@H]3[C@H]21: 0.0
- NN[C@@H]1CCC[C@@H]2CN[C@@H](B(O)O)[C@@H]3CCNC[C@H]3[C@H]21: 2.3
- NN[C@@H]1CCC[C@@H]2CN[C@@H](B(O)O)[C@H]3CCNC[C@@H]3[C@@H]21: 22.5